Computed positions (Å), displacements from the relaxed shape (Å), forces (kJ/mol/Å, ±0.9) and work on the way back, half of force times distance (kJ/mol), distorted molecules. Atoms in the order of the SMILES, hydrogens last

C#CC[C@@H](C=O)CCC(=O)O:

21
positions, displacements, forces, work
C 0.121 -2.311 -2.907 0.000 0.000 0.000 -0.8 1.2 4.4 0.0
C -0.101 -2.189 -1.729 0.000 0.000 0.000 1.7 -0.8 -2.1 0.0
C -0.326 -2.005 -0.296 0.000 0.000 0.000 3.3 -5.3 4.5 0.0
C 0.242 -0.674 0.225 0.000 0.000 0.000 8.2 27.8 -82.3 0.0
C 1.743 -0.694 0.071 0.000 0.000 0.000 6.3 -12.3 7.8 0.0
O 2.397 0.176 -0.449 0.000 0.000 0.000 -1.7 -0.1 -1.5 0.0
C -0.376 0.540 -0.520 0.028 0.006 -0.083 -214.7 -40.4 529.0 25.1
C -0.128 1.845 0.280 0.000 0.000 0.000 18.6 -14.1 -74.8 0.0
C -0.797 1.933 1.623 0.000 0.000 0.000 -5.8 -26.2 -15.9 0.0
O -1.517 1.100 2.112 0.000 0.000 0.000 -2.2 -0.1 2.0 0.0
O -0.505 3.089 2.250 0.000 0.000 0.000 3.2 -0.9 -7.4 0.0
H 0.312 -2.428 -3.944 0.000 0.000 0.000 0.0 -0.2 -2.2 0.0
H 0.129 -2.837 0.245 0.000 0.000 0.000 -0.7 -1.7 -0.1 0.0
H -1.395 -2.036 -0.084 0.000 0.000 0.000 -1.1 0.6 0.2 0.0
H 0.039 -0.658 1.301 0.000 0.000 0.000 -12.2 20.8 -9.5 0.0
H 2.239 -1.595 0.481 0.000 0.000 0.000 2.1 1.1 0.1 0.0
H -1.482 0.371 -0.480 0.000 0.000 0.000 77.1 12.5 -41.2 0.0
H -0.041 0.610 -1.461 0.000 0.000 0.000 117.0 25.1 -321.3 0.0
H 0.941 2.009 0.417 0.000 0.000 0.000 -0.7 5.1 2.6 0.0
H -0.487 2.692 -0.307 0.000 0.000 0.000 3.2 9.1 6.6 0.0
H -0.980 3.069 3.090 0.000 0.000 0.000 -0.9 -1.1 1.3 0.0

Sum of the work: 25.1 kJ/mol. Energy above the relaxed shape: 23.4 kJ/mol

CC(=O)O/C=C\Cc1ccco1:

22
positions, displacements, forces, work
C -2.647 -2.728 0.619 0.133 0.029 0.004 -730.0 -273.0 -408.6 53.3
C -2.562 -1.488 1.220 -0.065 -0.025 -0.092 111.5 134.8 194.5 14.3
O -3.222 -0.840 1.952 0.049 -0.003 -0.028 -306.7 82.7 94.9 9.0
O -1.324 -1.225 1.052 -0.118 -0.139 -0.043 585.9 511.0 119.1 72.6
C -0.837 0.062 1.828 -0.053 -0.020 0.127 325.7 -89.0 -407.9 33.6
C 0.394 0.639 1.398 -0.026 0.064 -0.032 -381.2 -325.9 141.6 7.7
C 1.327 -0.069 0.469 -0.078 -0.043 -0.009 478.6 412.3 -38.7 27.4
C 1.660 0.884 -0.792 0.039 0.033 -0.085 -324.6 -331.2 603.1 37.4
C 0.905 1.885 -1.171 -0.022 -0.004 0.068 12.0 218.2 -257.0 9.3
C 1.770 2.126 -2.364 0.121 -0.172 0.045 -2154.9 1968.1 -155.1 303.1
C 2.705 1.531 -2.448 -0.015 0.054 0.045 1801.6 -1060.1 -496.1 53.3
O 2.646 0.580 -1.581 -0.077 -0.006 -0.119 299.5 -446.8 340.3 30.4
H -2.186 -3.457 1.129 0.101 0.107 -0.026 153.4 -236.4 216.7 7.7
H -3.850 -3.004 0.570 0.000 -0.072 -0.029 295.4 29.1 -13.6 0.9
H -2.219 -2.760 -0.375 0.158 -0.023 0.019 -20.2 22.4 -16.8 2.0
H -1.575 0.506 2.421 -0.083 -0.021 0.040 -72.5 22.9 77.5 -4.3
H 0.689 1.493 1.999 -0.004 0.001 0.066 22.4 0.1 -42.9 1.5
H 1.182 -0.956 -0.031 0.117 0.054 -0.187 -124.7 -225.7 -1.1 13.3
H 2.410 -0.110 0.980 0.045 0.057 -0.001 -222.8 -27.9 -72.9 5.8
H 0.011 2.520 -0.851 -0.006 0.215 -0.005 162.1 -153.9 -30.9 17.0
H 1.476 3.081 -3.059 0.075 -0.013 0.028 91.4 -237.3 153.5 -7.1
H 3.523 1.487 -3.146 -0.016 0.090 0.037 -1.9 5.4 0.6 -0.3

Sum of the work: 687.9 kJ/mol. Energy above the relaxed shape: 643.6 kJ/mol

C=C/C=C(\C(=O)F)C1CCC1:

22
positions, displacements, forces, work
C 2.690 1.906 1.948 0.025 -0.030 0.033 -185.4 18.9 -260.3 6.9
C 1.582 1.087 1.977 -0.059 0.012 -0.021 293.6 44.3 304.7 11.6
C 0.820 0.738 0.857 0.006 -0.052 0.017 137.2 302.3 -185.1 9.0
C -0.249 -0.007 0.767 0.002 0.026 0.021 -259.5 -167.8 -95.0 3.4
C -0.756 -0.808 1.884 -0.037 -0.008 -0.036 397.4 -36.9 415.5 14.7
O -0.183 -1.086 2.954 0.001 -0.071 -0.003 -97.9 107.2 -269.0 3.5
F -1.902 -1.334 1.722 0.056 -0.028 0.023 -272.6 -77.9 -103.7 7.7
C -1.054 -0.162 -0.500 -0.029 0.036 0.025 492.6 -308.6 -168.7 14.8
C -0.446 0.285 -1.866 -0.009 -0.021 -0.006 -24.3 47.2 106.9 0.7
C -1.038 -0.914 -2.558 0.059 -0.005 -0.012 -252.0 -93.9 -54.5 6.9
C -1.171 -1.670 -1.202 -0.027 -0.066 -0.033 272.6 178.9 114.4 11.5
H 2.932 2.484 1.031 0.026 0.050 0.045 -23.6 -70.6 27.9 1.4
H 3.320 2.221 2.722 0.038 0.065 -0.052 34.8 -20.5 148.0 3.9
H 1.409 0.629 2.964 -0.006 0.052 0.035 -28.0 2.9 -72.3 1.1
H 1.099 1.403 -0.020 0.013 0.071 0.039 -41.0 -117.3 69.8 3.1
H -1.978 0.139 -0.432 0.054 -0.066 -0.037 -478.1 183.2 66.6 20.2
H -0.696 1.293 -2.163 0.013 -0.012 0.031 -27.0 14.2 -39.7 0.9
H 0.615 0.246 -1.812 -0.033 0.042 0.057 95.5 -24.8 -1.1 2.1
H -0.502 -1.449 -3.375 0.043 -0.049 -0.031 -39.9 60.9 53.7 3.2
H -2.125 -0.672 -2.865 -0.027 -0.004 0.034 168.4 -32.7 -0.9 2.2
H -1.971 -2.275 -0.856 0.044 -0.074 0.059 -90.7 -38.6 -30.8 1.5
H -0.209 -2.192 -0.955 0.030 -0.008 0.035 -72.4 29.6 -26.6 1.7

Sum of the work: 131.9 kJ/mol. Energy above the relaxed shape: 130.0 kJ/mol